# Conformers (calculated, gas phase, atoms numbered as in the SMILES, hydrogens last, ±0.1 kcal/mol)

## NC(=O)c1cccc(NC(=O)CCl)c1

conformer,shape,energy above the lowest (kcal/mol)
1,H15-N1-C2-O3 -166°; N1-C2-C4-C5 -166°; C7-C8-N9-C10 171°; C8-N9-C10-O11 2°; N9-C10-C12-Cl13 1°,0.00
2,H15-N1-C2-O3 -161°; N1-C2-C4-C5 18°; C7-C8-N9-C10 0°; C8-N9-C10-O11 -1°; N9-C10-C12-Cl13 0°,0.24
3,H15-N1-C2-O3 -9°; N1-C2-C4-C5 -158°; C7-C8-N9-C10 3°; C8-N9-C10-O11 0°; N9-C10-C12-Cl13 -1°,1.17

## NCC(=O)Nc1cccc(-c2ccccc2)c1

conformer,shape,energy above the lowest (kcal/mol)
1,H18-N1-C2-C3 151°; N1-C2-C3-O4 169°; C2-C3-N5-C6 -177°; C3-N5-C6-C7 174°; C9-C10-C11-C12 37°; hydrogen bond N5-H···N1 2.09 Å,0.00
2,H18-N1-C2-C3 89°; N1-C2-C3-O4 -166°; C2-C3-N5-C6 179°; C3-N5-C6-C7 3°; C9-C10-C11-C12 -141°; hydrogen bond N5-H···N1 2.10 Å,0.14
3,H18-N1-C2-C3 -56°; N1-C2-C3-O4 5°; C2-C3-N5-C6 -178°; C3-N5-C6-C7 174°; C9-C10-C11-C12 -143°,2.64
4,H18-N1-C2-C3 -61°; N1-C2-C3-O4 -3°; C2-C3-N5-C6 178°; C3-N5-C6-C7 1°; C9-C10-C11-C12 140°,2.77